## Bond strengths (computed, isolated molecules, 298.15 K, some bonds left out, ±0.02 eV)

### C=CCC(C)C1CC1

bond: radicals formed, bond dissociation enthalpy (eV)
- C-C: [CH2]C=C + C[CH]C1CC1, 3.127
- C-H: C=C[CH]C(C)C1CC1 + [H], 3.729
- C-C: C=CC[CH]C1CC1 + [CH3], 3.784
- C-H: C=CC[C](C)C1CC1 + [H], 4.165
- C-C: C=CC[CH]C + [CH]1CC1, 4.244
- C-C: [CH]=C + [CH2]C(C)C1CC1, 4.364
- C-H: [CH2]C(CC=C)C1CC1 + [H], 4.431
- C-H: C=CCC(C)[C]1CC1 + [H], 4.616
- C-H: C=[C]CC(C)C1CC1 + [H], 4.662
- C-H: C=CCC(C)C1[CH]C1 + [H], 4.715
- C-H: [CH]=CCC(C)C1CC1 + [H], 4.818

### C=CCC(C)C=C

- C-C: [CH2]C=C + C=C[CH]C, 2.563
- C-C: C=C[CH]CC=C + [CH3], 3.257
- C-H: C=CC[C](C)C=C + [H], 3.613
- C-H: C=C[CH]C(C)C=C + [H], 3.735
- C-C: C=CC[CH]C + [CH]=C, 4.308
- C-C: [CH]=C + [CH2]C(C)C=C, 4.369
- C-H: [CH2]C(C=C)CC=C + [H], 4.436
- C-H: C=[C]CC(C)C=C + [H], 4.672
- C-H: C=[C]C(C)CC=C + [H], 4.680
- C-H: [CH]=CCC(C)C=C + [H], 4.813
- C-H: [CH]=CC(C)CC=C + [H], 4.815

### C=CCC(C)N=[N+]=[N-]

- C-C: [CH2]C=C + C[CH]N=[N+]=[N-], 2.875
- C-N: C=CC[CH]C + [N]=[N+]=[N-], 3.177
- C-C: C=CC[CH]N=[N+]=[N-] + [CH3], 3.545
- C-H: C=C[CH]C(C)N=[N+]=[N-] + [H], 3.734
- C-H: C=CC[C](C)N=[N+]=[N-] + [H], 3.902
- C-C: [CH]=C + [CH2]C(C)N=[N+]=[N-], 4.396
- C-H: [CH2]C(CC=C)N=[N+]=[N-] + [H], 4.455
- C-H: C=[C]CC(C)N=[N+]=[N-] + [H], 4.685
- C-H: [CH]=CCC(C)N=[N+]=[N-] + [H], 4.819

### C=CCC(C)N[N+](=O)[O-]

- N-N: C=CCC(C)[NH] + O=[N+][O-], 2.250
- C-C: [CH2]C=C + C[CH]N[N+](=O)[O-], 3.045
- C-C: C=CC[CH]N[N+](=O)[O-] + [CH3], 3.667
- C-H: C=C[CH]C(C)N[N+](=O)[O-] + [H], 3.789
- C-N: C=CC[CH]C + [NH][N+](=O)[O-], 4.004
- C-H: C=CC[C](C)N[N+](=O)[O-] + [H], 4.140
- N-H: C=CCC(C)[N][N+](=O)[O-] + [H], 4.382
- C-C: [CH]=C + [CH2]C(C)N[N+](=O)[O-], 4.414
- C-H: [CH2]C(CC=C)N[N+](=O)[O-] + [H], 4.436
- C-H: C=[C]CC(C)N[N+](=O)[O-] + [H], 4.667
- C-H: [CH]=CCC(C)N[N+](=O)[O-] + [H], 4.824

### C=CCC(C)OC

- C-C: [CH2]C=C + C[CH]OC, 3.073
- C-O: C=CCC(C)[O] + [CH3], 3.645
- C-H: C=C[CH]C(C)OC + [H], 3.721
- C-C: C=CC[CH]OC + [CH3], 3.742
- C-O: C=CC[CH]C + C[O], 3.751
- C-H: C=CC[C](C)OC + [H], 4.122
- C-H: [CH2]OC(C)CC=C + [H], 4.131
- C-C: [CH]=C + [CH2]C(C)OC, 4.404
- C-H: [CH2]C(CC=C)OC + [H], 4.420
- C-H: C=[C]CC(C)OC + [H], 4.677
- C-H: [CH]=CCC(C)OC + [H], 4.832

### C=CCC(C)ON=O

- N-O: C=CCC(C)[O] + [N]=O, 1.858
- C-O: C=CC[CH]C + [O]N=O, 2.676
- C-H: C=C[CH]C(C)ON=O + [H], 3.775
- C-H: C=CC[C](C)ON=O + [H], 4.239
- C-C: [CH]=C + [CH2]C(C)ON=O, 4.401
- C-H: [CH2]C(CC=C)ON=O + [H], 4.461
- C-H: C=[C]CC(C)ON=O + [H], 4.691
- C-H: [CH]=CCC(C)ON=O + [H], 4.820

### C=CCC(C)S

- C-C: [CH2]C=C + C[CH]S, 3.009
- C-S: C=CC[CH]C + [SH], 3.244
- C-C: C=CC[CH]S + [CH3], 3.628
- C-H: C=C[CH]C(C)S + [H], 3.705
- S-H: C=CCC(C)[S] + [H], 3.834
- C-H: C=CC[C](C)S + [H], 4.020
- C-C: [CH]=C + [CH2]C(C)S, 4.336
- C-H: [CH2]C(S)CC=C + [H], 4.405
- C-H: C=[C]CC(C)S + [H], 4.679
- C-H: [CH]=CCC(C)S + [H], 4.839

### C=CCC(C)SC

- C-C: [CH2]C=C + C[CH]SC, 2.928
- C-S: C=CC[CH]C + C[S], 3.125
- C-S: C=CCC(C)[S] + [CH3], 3.206
- C-C: C=CC[CH]SC + [CH3], 3.579
- C-H: C=C[CH]C(C)SC + [H], 3.716
- C-H: C=CC[C](C)SC + [H], 3.990
- C-H: [CH2]SC(C)CC=C + [H], 4.038
- C-C: [CH]=C + [CH2]C(C)SC, 4.304
- C-H: [CH2]C(CC=C)SC + [H], 4.380
- C-H: C=[C]CC(C)SC + [H], 4.670
- C-H: [CH]=CCC(C)SC + [H], 4.818